Computed proton affinities (isolated molecules, 298.15 K, machine-learned potential, ±0.02 eV)

O=C(O)c1ccc2cc(Cl)oc2c1

ion formed	atom	proton affinity (eV)
OC(=[OH+])c1ccc2cc(Cl)oc2c1	O	8.679

CS(=O)COC(=O)Cc1ccc(N)cc1

ion formed	atom	proton affinity (eV)
CS(=[OH+])COC(=O)Cc1ccc(N)cc1	O	9.633
CS(=O)COC(=O)Cc1ccc([NH3+])cc1	N	9.524

C=C(C)CC(=NCc1ccc(N)cc1)OC

ion formed	atom	proton affinity (eV)
C=C(C)CC(=[NH+]Cc1ccc(N)cc1)OC	N	10.368
C=C(C)CC(=NCc1ccc([NH3+])cc1)OC	N	9.353

CC=CCC(=O)N=[N+]=[N-]

ion formed	atom	proton affinity (eV)
CC=CCC(=[OH+])N=[N+]=[N-]	O	8.672

COC(Cc1ccc(F)cc1)OC

ion formed	atom	proton affinity (eV)
COC(Cc1ccc(F)cc1)[OH+]C	O	8.741

COC(=O)COC(=O)NCS

ion formed	atom	proton affinity (eV)
COC(=O)COC(=[OH+])NCS	O	9.144
COC(=O)COC(=O)NC[SH2+]	S	8.539

Nc1ccco1

ion formed	atom	proton affinity (eV)
[NH3+]c1ccco1	N	8.793

COC(N)C(=O)NCO

ion formed	atom	proton affinity (eV)
COC([NH3+])C(=O)NCO	N	9.395
COC(N)C(=[OH+])NCO	O	9.365

NC1C2C=CC=CC12

ion formed	atom	proton affinity (eV)
[NH3+]C1C2C=CC=CC12	N	9.652